Computed bonds broken and formed (gas phase, 298.15 K, bond dissociation enthalpies in kJ/mol, from a machine-learned potential, ±2 kJ/mol)

COC(O)CCO + N (ammonia) -> CN (methylamine) + OCCC(O)O; broken C-O in COC(O)CCO 354.2, N-H in N (ammonia) 448.6; formed C-N in CN (methylamine) 352.4, O-H in OCCC(O)O 447.1; ΔH 802.8 - 799.5 = 3.3 kJ/mol

CSc1cnccc1N + ClCl (chlorine) -> Cl (hydrogen chloride) + CSc1cnc(Cl)cc1N; broken H-C in CSc1cnccc1N 449.5, Cl-Cl in ClCl (chlorine) 242.0; formed H-Cl in Cl (hydrogen chloride) 431.1, C-Cl in CSc1cnc(Cl)cc1N 390.4; ΔH 691.5 - 821.5 = -130.0 kJ/mol

NC(=O)C1CCCC1 (carbamoylcyclopentane) + ClCl (chlorine) -> NC(=O)Cl + ClC1CCCC1 (chlorocyclopentane); broken C-C in NC(=O)C1CCCC1 (carbamoylcyclopentane) 351.1, Cl-Cl in ClCl (chlorine) 242.0; formed C-Cl in NC(=O)Cl 353.2, C-Cl in ClC1CCCC1 (chlorocyclopentane) 348.8; ΔH 593.1 - 702.0 = -108.9 kJ/mol